Conformers, computed (gas phase, atoms numbered as in the SMILES, hydrogens last, ±0.1 kcal/mol)

CC(=O)Nc1ccc(F)c(Br)c1

{"conformer": "1", "shape": "C1-C2-N4-C5 -177°; C2-N4-C5-C6 -3°", "relative_energy_kcal_per_mol": 0.00}
{"conformer": "2", "shape": "C1-C2-N4-C5 2°; C2-N4-C5-C6 128°", "relative_energy_kcal_per_mol": 2.75}
{"conformer": "3", "shape": "C1-C2-N4-C5 1°; C2-N4-C5-C6 0°", "relative_energy_kcal_per_mol": 4.40}

c1noc2c1COCCCC2

{"conformer": "1", "shape": "differs in other angles", "relative_energy_kcal_per_mol": 0.00}
{"conformer": "2", "shape": "differs in other angles", "relative_energy_kcal_per_mol": 2.55}

CC(=O)[C@H](CN)C[SiH3]

{"conformer": "1", "shape": "C1-C2-C4-C5 -153°; C2-C4-C5-N6 57°; C4-C5-N6-H15 -78°; C2-C4-C7-Si8 -174°", "relative_energy_kcal_per_mol": 0.00}
{"conformer": "2", "shape": "C1-C2-C4-C5 -158°; C2-C4-C5-N6 -73°; C4-C5-N6-H15 72°; C2-C4-C7-Si8 -177°; hydrogen bond N6-H···O3 2.30 Å", "relative_energy_kcal_per_mol": 0.37}
{"conformer": "3", "shape": "C1-C2-C4-C5 -118°; C2-C4-C5-N6 54°; C4-C5-N6-H15 160°; C2-C4-C7-Si8 -68°", "relative_energy_kcal_per_mol": 0.51}
{"conformer": "4", "shape": "C1-C2-C4-C5 -161°; C2-C4-C5-N6 60°; C4-C5-N6-H15 165°; C2-C4-C7-Si8 51°", "relative_energy_kcal_per_mol": 0.79}
{"conformer": "5", "shape": "C1-C2-C4-C5 -153°; C2-C4-C5-N6 59°; C4-C5-N6-H15 57°; C2-C4-C7-Si8 -172°", "relative_energy_kcal_per_mol": 1.05}

COCOC(=O)[C@H]1[C@H](O)SC[C@H]1[N+](=O)[O-]

{"conformer": "1", "shape": "C1-O2-C3-O4 75°; O2-C3-O4-C5 -103°; C3-O4-C5-O6 0°; O4-C5-C7-C8 -121°; C7-C8-O9-H23 -165°", "relative_energy_kcal_per_mol": 0.00}
{"conformer": "2", "shape": "C1-O2-C3-O4 -66°; O2-C3-O4-C5 -83°; C3-O4-C5-O6 -2°; O4-C5-C7-C8 -113°; C7-C8-O9-H23 -165°", "relative_energy_kcal_per_mol": 0.40}
{"conformer": "3", "shape": "C1-O2-C3-O4 72°; O2-C3-O4-C5 -169°; C3-O4-C5-O6 -6°; O4-C5-C7-C8 -158°; C7-C8-O9-H23 79°", "relative_energy_kcal_per_mol": 0.57}
{"conformer": "4", "shape": "C1-O2-C3-O4 -71°; O2-C3-O4-C5 -179°; C3-O4-C5-O6 0°; O4-C5-C7-C8 64°; C7-C8-O9-H23 -160°", "relative_energy_kcal_per_mol": 0.72}
{"conformer": "5", "shape": "C1-O2-C3-O4 72°; O2-C3-O4-C5 -165°; C3-O4-C5-O6 -7°; O4-C5-C7-C8 -167°; C7-C8-O9-H23 171°", "relative_energy_kcal_per_mol": 0.90}

COCOC(=O)[C@H]1[C@@H](O)SC[C@@H]1[N+](=O)[O-]

{"conformer": "1", "shape": "C1-O2-C3-O4 67°; O2-C3-O4-C5 85°; C3-O4-C5-O6 6°; O4-C5-C7-C8 -121°; C7-C8-O9-H23 171°", "relative_energy_kcal_per_mol": 0.00}
{"conformer": "2", "shape": "C1-O2-C3-O4 -69°; O2-C3-O4-C5 -84°; C3-O4-C5-O6 -2°; O4-C5-C7-C8 62°; C7-C8-O9-H23 164°", "relative_energy_kcal_per_mol": 0.55}
{"conformer": "3", "shape": "C1-O2-C3-O4 72°; O2-C3-O4-C5 -179°; C3-O4-C5-O6 2°; O4-C5-C7-C8 63°; C7-C8-O9-H23 169°", "relative_energy_kcal_per_mol": 0.60}
{"conformer": "4", "shape": "C1-O2-C3-O4 -72°; O2-C3-O4-C5 172°; C3-O4-C5-O6 3°; O4-C5-C7-C8 60°; C7-C8-O9-H23 162°", "relative_energy_kcal_per_mol": 0.61}
{"conformer": "5", "shape": "C1-O2-C3-O4 -64°; O2-C3-O4-C5 -81°; C3-O4-C5-O6 -5°; O4-C5-C7-C8 -113°; C7-C8-O9-H23 172°", "relative_energy_kcal_per_mol": 0.70}

O=C(O)N(Br)[C@H]1CO1

{"conformer": "1", "shape": "O1-C2-O3-H9 0°; O1-C2-N4-Br5 -163°; C2-N4-C6-C7 68°", "relative_energy_kcal_per_mol": 0.00}
{"conformer": "2", "shape": "O1-C2-O3-H9 1°; O1-C2-N4-Br5 15°; C2-N4-C6-C7 75°", "relative_energy_kcal_per_mol": 0.68}
{"conformer": "3", "shape": "O1-C2-O3-H9 1°; O1-C2-N4-Br5 160°; C2-N4-C6-C7 -157°", "relative_energy_kcal_per_mol": 1.16}
{"conformer": "4", "shape": "O1-C2-O3-H9 -2°; O1-C2-N4-Br5 -14°; C2-N4-C6-C7 -154°", "relative_energy_kcal_per_mol": 1.36}
{"conformer": "5", "shape": "O1-C2-O3-H9 -171°; O1-C2-N4-Br5 -10°; C2-N4-C6-C7 -134°; hydrogen bond O3-H···O8 1.87 Å", "relative_energy_kcal_per_mol": 2.38}